Bond dissociation enthalpies (calculated, isolated molecules, 298.15 K, machine-learned potential, ±1.9 kJ/mol)

CCN1CCOC(OC)C1:

bond: radicals formed, bond dissociation enthalpy (kJ/mol)
C-C: methyl radical ([CH3]) + [CH2]N1CCOC(OC)C1, 343
C-N: ethyl radical ([CH2]C) + COC1C[N]CCO1, 335
C-O: CCN1C[CH]OCC1 + methoxy radical (C[O]), 377
C-O: CCN1CCOC([O])C1 + methyl radical ([CH3]), 342
C-H: [CH2]CN1CCOC(OC)C1 + hydrogen atom ([H]), 423
C-H: C[CH]N1CCOC(OC)C1 + hydrogen atom ([H]), 387
C-H: CCN1[CH]COC(OC)C1 + hydrogen atom ([H]), 389
C-H: CCN1C[CH]OC(OC)C1 + hydrogen atom ([H]), 407
C-H: CCN1CCO[C](OC)C1 + hydrogen atom ([H]), 399
C-H: [CH2]OC1CN(CC)CCO1 + hydrogen atom ([H]), 406
C-H: CCN1[CH]C(OC)OCC1 + hydrogen atom ([H]), 393

N#CCCC=O:

C-C: [C]#N + [CH2]CC=O, 503
C-C: [CH2]C#N + [CH2]C=O, 318
C-C: [CH2]CC#N + formyl radical ([CH]=O), 353
C-H: N#C[CH]CC=O + hydrogen atom ([H]), 391
C-H: N#CC[CH]C=O + hydrogen atom ([H]), 389
C-H: N#CCC[C]=O + hydrogen atom ([H]), 378